## Isomers of C9H11NOS (calculated, gas phase, 298.15 K, machine-learned potential, ±0.02 eV)

isomer: ΔH relative to the lowest isomer listed (eV)
- C=CC[C@@H](Cc1cccs1)N=O: 3.544
- CSC[C@@H](N=O)c1ccccc1: 2.845
- C=C[C@@H](CC#N)S/C=C/C(C)=O: 1.966
- COCC(=S)c1ccc(N)cc1: 1.340
- CCNC(=O)c1cccc(S)c1: 0.000